# Bond lengths and angles, calculated (isolated molecules, atoms numbered as in the SMILES, hydrogens last)

## F[C@@H]1CCC[C@@H](Cc2ccccc2)C1

bond,length (Å)
F1-C2,1.403
C2-C3,1.514
C3-C4,1.525
C4-C5,1.525
C5-C6,1.526
C6-C7,1.531
C7-C8,1.504
C8:C9,1.393
C9:C10,1.392
C10:C11,1.390
C11:C12,1.392
C12:C13,1.389
C6-C14,1.526
C14-C2,1.515
C13:C8,1.396

angle,value (degrees)
F1-C2-C3,108.2
F1-C2-C14,108.1
C3-C2-C14,112.6
C2-C3-C4,111.5
C3-C4-C5,111.1
C4-C5-C6,111.1
C5-C6-C7,112.3
C5-C6-C14,110.1
C7-C6-C14,110.3
C6-C7-C8,113.1
C7-C8-C9,121.4
C7-C8-C13,120.1
C9-C8-C13,118.4
C8-C9-C10,120.9

## F[C@@H]1CCC[C@H](Cc2ccccc2)C1

bond,length (Å)
F1-C2,1.396
C2-C3,1.511
C3-C4,1.526
C4-C5,1.525
C5-C6,1.526
C6-C7,1.532
C7-C8,1.504
C8:C9,1.394
C9:C10,1.392
C10:C11,1.390
C11:C12,1.392
C12:C13,1.390
C6-C14,1.528
C14-C2,1.512
C13:C8,1.396

angle,value (degrees)
F1-C2-C3,109.1
F1-C2-C14,109.0
C3-C2-C14,112.1
C2-C3-C4,110.0
C3-C4-C5,111.1
C4-C5-C6,111.6
C5-C6-C7,111.1
C5-C6-C14,110.1
C7-C6-C14,111.5
C6-C7-C8,113.1
C7-C8-C9,121.5
C7-C8-C13,120.1
C9-C8-C13,118.4
C8-C9-C10,120.9

## C[Si](C)(C)O/N=C\[C@@](O)(Cn1ncnn1)/N=C\c1cn[nH]c1

bond,length (Å)
C1-Si2,1.854
Si2-C3,1.853
Si2-C4,1.854
Si2-O5,1.695
O5-N6,1.417
N6=C7,1.275
C7-C8,1.524
C8-O9,1.405
C8-C10,1.549
C10-N11,1.445
N11:N12,1.325
N12:C13,1.325
C13:N14,1.349
N14:N15,1.311
C8-N16,1.435
N16=C17,1.278
C17-C18,1.459
C18:C19,1.419
C19:N20,1.322
N20:N21,1.349
N21:C22,1.341
N15:N11,1.323
C22:C18,1.388

angle,value (degrees)
C1-Si2-C3,111.6
C1-Si2-C4,112.4
C1-Si2-O5,108.8
C3-Si2-C4,112.5
C3-Si2-O5,109.2
C4-Si2-O5,101.9
Si2-O5-N6,110.7
O5-N6-C7,112.2
N6-C7-C8,127.4
C7-C8-O9,110.4
C7-C8-C10,106.3
C7-C8-N16,106.0
O9-C8-C10,111.7
O9-C8-N16,113.2

## O=C1C[C@@H](C2CC2)CCN1c1ccccc1

bond,length (Å)
O1=C2,1.217
C2-C3,1.516
C3-C4,1.521
C4-C5,1.504
C5-C6,1.501
C6-C7,1.506
C4-C8,1.518
C8-C9,1.513
C9-N10,1.465
N10-C11,1.424
C11:C12,1.393
C12:C13,1.392
C13:C14,1.388
C14:C15,1.392
C15:C16,1.387
N10-C2,1.380
C16:C11,1.395
C7-C5,1.501

angle,value (degrees)
O1-C2-C3,119.8
O1-C2-N10,122.5
C3-C2-N10,117.6
C2-C3-C4,116.5
C3-C4-C5,111.2
C3-C4-C8,107.8
C5-C4-C8,112.8
C4-C5-C6,119.7
C4-C5-C7,119.3
C6-C5-C7,60.2
C5-C6-C7,59.9
C6-C7-C5,59.9
C4-C8-C9,109.7
C8-C9-N10,112.4

## NC[C@@H]1SCC[C@@H]([C@@H](O)c2cnnnc2C=O)[C@H]1Cl

bond,length (Å)
N1-C2,1.456
C2-C3,1.527
C3-S4,1.814
S4-C5,1.807
C5-C6,1.522
C6-C7,1.528
C7-C8,1.538
C8-O9,1.408
C8-C10,1.513
C10:C11,1.390
C11:N12,1.332
N12:N13,1.325
N13:N14,1.313
N14:C15,1.343
C15-C16,1.492
C16=O17,1.211
C7-C18,1.529
C18-Cl19,1.796
C18-C3,1.527
C15:C10,1.393

angle,value (degrees)
N1-C2-C3,109.3
C2-C3-S4,112.2
C2-C3-C18,111.7
S4-C3-C18,112.7
C3-S4-C5,99.0
S4-C5-C6,112.8
C5-C6-C7,111.8
C6-C7-C8,112.9
C6-C7-C18,112.5
C8-C7-C18,109.9
C7-C8-O9,112.6
C7-C8-C10,111.9
O9-C8-C10,111.9
C8-C10-C11,119.7

## NC[C@@H]1SCC[C@@H]([C@H](O)c2cnnnc2C=O)[C@H]1Cl

bond,length (Å)
N1-C2,1.465
C2-C3,1.527
C3-S4,1.821
S4-C5,1.808
C5-C6,1.530
C6-C7,1.531
C7-C8,1.533
C8-O9,1.409
C8-C10,1.514
C10:C11,1.388
C11:N12,1.334
N12:N13,1.323
N13:N14,1.316
N14:C15,1.340
C15-C16,1.493
C16=O17,1.210
C7-C18,1.521
C18-Cl19,1.808
C18-C3,1.539
C15:C10,1.393

angle,value (degrees)
N1-C2-C3,111.5
C2-C3-S4,108.5
C2-C3-C18,110.3
S4-C3-C18,113.2
C3-S4-C5,97.4
S4-C5-C6,112.4
C5-C6-C7,112.9
C6-C7-C8,110.6
C6-C7-C18,113.1
C8-C7-C18,112.6
C7-C8-O9,112.1
C7-C8-C10,111.4
O9-C8-C10,112.1
C8-C10-C11,120.3